## Geometry and vibrations (calculated, gas phase, Å, at the energy minimum)

### C#CC/C(CCC=C)=N/O, C8H11NO

Frequencies (harmonic, cm-1): 34, 60, 75, 115, 118, 203, 294, 303, 319, 339, 363, 407, 428, 457, 573, 643, 645, 657, 725, 779, 856, 913, 935, 940, 962, 981, 1006, 1023, 1039, 1126, 1200, 1231, 1249, 1284, 1322, 1326, 1350, 1378, 1414, 1458, 1469, 1490, 1499, 1693, 1712, 2178, 3042, 3047, 3058, 3104, 3111, 3115, 3135, 3145, 3234, 3465, 3848
Zero-point energy: 108.5 kcal/mol
Entropy at 298.15 K (vibrations below 60 cm^-1 counted as 60): 438.1 J/(mol K)
Rotational constants (GHz): 1.506, 0.973, 0.735

21
C#CC/C(CCC=C)=N/O
C -0.9405 -2.4119 0.8037
H -1.2825 -1.0715 -0.7660
H -1.6621 -3.5473 2.6271
H -0.1446 2.0602 -2.3213
C -1.3245 -3.0089 1.7772
H -0.1392 -2.3610 -1.1416
N 1.7539 -0.9585 -0.6888
H 0.2431 2.4351 1.1765
C -1.0477 1.9385 -1.7374
C 0.6827 -0.7554 -0.0224
C -0.9927 1.7622 -0.4178
C -0.4629 -1.6711 -0.3641
C 0.2763 1.6973 0.3721
O 2.7614 -0.0434 -0.3279
H -1.9907 1.9682 -2.2644
H -1.9175 1.6376 0.1379
C 0.5058 0.3168 1.0099
H 1.3983 0.3562 1.6324
H 1.1247 1.9416 -0.2656
H -0.3391 0.0539 1.6475
H 3.4977 -0.3386 -0.8670

### C#CC/C(CCC=C)=N\O, C8H11NO

Frequencies (harmonic, cm-1): 40, 48, 75, 102, 141, 195, 270, 273, 323, 362, 369, 410, 450, 491, 564, 611, 646, 653, 657, 782, 854, 909, 936, 943, 963, 991, 994, 1019, 1044, 1118, 1218, 1236, 1248, 1284, 1316, 1324, 1349, 1368, 1416, 1459, 1462, 1480, 1498, 1694, 1707, 2179, 3037, 3038, 3055, 3086, 3113, 3117, 3138, 3148, 3234, 3462, 3850
Zero-point energy: 108.3 kcal/mol
Entropy at 298.15 K (vibrations below 60 cm^-1 counted as 60): 438.2 J/(mol K)
Rotational constants (GHz): 1.284, 1.151, 0.777

21
C#CC/C(CCC=C)=N\O
H 1.4676 0.4206 2.1884
N 0.2008 1.3162 -1.8088
H 2.5488 -2.5220 -0.4577
C -1.4473 -0.1281 -0.7073
H -1.0349 -1.1379 -0.7889
H 1.1628 1.9650 0.2948
H 1.0017 -2.6002 0.5503
H -0.0125 1.2938 -3.6549
C 1.9408 -0.7178 0.4495
C -0.2957 0.8477 -0.7284
H -2.0629 0.0277 -1.5903
C 1.8253 -2.0136 0.1627
H 2.7747 -0.1566 0.0405
H -3.5543 0.1195 2.3576
C 0.3776 1.2529 0.5455
C -2.2687 -0.0331 0.4972
H 0.1687 -0.6154 1.6246
H -0.3442 1.7522 1.1935
C -2.9481 0.0492 1.4890
O -0.4691 0.8326 -2.9488
C 0.9687 0.0474 1.2914